One bond to hydrogen stretched or pressed: computed positions (Å) and forces (kJ/mol/Å, ±0.9); atoms in the order of the SMILES, hydrogens last

| molecule | bond | relaxed length (Å) | length (Å) | force on H, away from its neighbour (kJ/mol/Å) | energy above the relaxed shape (kJ/mol) |
| --- | --- | --- | --- | --- | --- |
| C=CO[C@H](Br)/C=C\NC(C)=O | C4–H15 | 1.088 | 1.000 | 361.4 | 14.4 |
| C/C=C/C[S@](C)=O | C3–H12 | 1.083 | 0.953 | 637.0 | 36.5 |
| NCCC(=O)/C=C/Cl | C6–H15 | 1.081 | 0.952 | 642.9 | 36.7 |
| CSCNC(=O)CCCO | O10–H23 | 0.965 | 0.849 | 837.5 | 41.9 |
| COCC(=O)/N=C/Cc1ccccc1 | C1–H17 | 1.088 | 1.198 | -253.0 | 15.2 |
| CO/N=C\C=C/SC | C8–H16 | 1.088 | 1.413 | -429.4 | 95.4 |
| CC(=O)N/C=N\C(=O)COC(C)=O | C1–H14 | 1.089 | 1.197 | -257.8 | 15.5 |

C=CO[C@H](Br)/C=C\NC(C)=O:

atom x y z Fx Fy Fz
C1 1.204 2.322 -2.624 5.2 3.1 -2.7
C2 0.239 1.722 -1.937 -5.8 -2.1 3.0
O3 0.371 0.924 -0.829 -11.4 -4.2 -2.6
C4 1.628 0.800 -0.260 -173.1 -298.7 21.9
Br5 2.766 -0.434 -1.362 1.3 -2.4 -0.9
C6 1.561 0.267 1.117 -6.3 -6.2 -0.4
C7 0.585 -0.482 1.647 2.1 0.3 3.1
N8 -0.568 -0.900 1.012 0.4 1.2 -3.1
C9 -1.497 -1.695 1.645 -0.8 -0.5 0.0
C10 -2.723 -1.996 0.823 2.9 -2.4 -1.8
O11 -1.344 -2.094 2.780 -0.4 0.0 0.9
H12 2.254 2.216 -2.406 -0.5 0.2 0.7
H13 0.917 2.932 -3.466 0.0 -0.6 0.6
H14 -0.805 1.809 -2.197 2.1 0.0 0.8
H15 2.132 1.662 -0.312 185.2 309.5 -22.7
H16 2.422 0.476 1.732 1.8 1.0 0.4
H17 0.655 -0.833 2.666 -0.5 0.0 0.3
H18 -0.740 -0.580 0.074 0.3 -0.7 0.8
H19 -3.164 -2.921 1.180 0.0 1.0 -0.3
H20 -2.493 -2.079 -0.238 -0.7 0.3 1.5
H21 -3.444 -1.192 0.959 -1.7 1.2 0.2

C/C=C/C[S@](C)=O:

atom x y z Fx Fy Fz
C1 0.781 -2.521 0.382 0.7 0.7 2.6
C2 0.778 -1.047 0.630 -1.6 8.0 11.8
C3 0.821 -0.122 -0.330 -15.3 167.3 590.0
C4 0.818 1.342 -0.063 -0.8 1.7 11.4
S5 -0.598 2.202 -0.826 0.7 0.5 1.1
C6 -1.897 1.330 0.051 1.5 -3.8 1.9
O7 -0.660 1.748 -2.237 0.5 -1.6 -0.7
H8 -0.095 -2.993 0.830 1.3 0.4 -1.1
H9 1.659 -2.989 0.829 -2.1 0.4 -0.7
H10 0.781 -2.738 -0.683 0.2 -1.5 -3.3
H11 0.748 -0.723 1.666 0.8 -2.6 1.6
H12 0.841 -0.382 -1.247 15.1 -175.5 -612.2
H13 1.679 1.836 -0.516 0.5 0.7 -0.5
H14 0.801 1.574 1.003 0.1 2.1 -0.7
H15 -1.816 1.537 1.118 -0.3 0.2 -1.5
H16 -2.837 1.714 -0.334 -1.2 0.7 -0.4
H17 -1.809 0.264 -0.148 -0.3 2.5 0.8

NCCC(=O)/C=C/Cl:

atom x y z Fx Fy Fz
N1 -0.141 1.522 1.956 0.3 1.1 1.7
C2 -0.835 0.250 1.778 0.2 -2.2 -0.9
C3 -0.069 -0.625 0.805 -1.5 0.6 1.9
C4 -0.046 -0.074 -0.599 -0.6 3.9 -9.5
O5 -0.640 0.940 -0.911 -3.0 4.1 1.9
C6 0.744 -0.856 -1.586 -290.9 515.6 -191.6
C7 0.815 -0.441 -2.850 -10.3 13.7 3.5
Cl8 1.698 -1.273 -4.060 0.5 -1.0 0.9
H9 -0.277 2.088 1.129 0.3 -0.1 -0.4
H10 -0.542 2.032 2.731 0.3 -0.4 -0.8
H11 -0.874 -0.256 2.742 -0.1 0.8 -0.8
H12 -1.863 0.363 1.420 -0.5 -0.5 0.3
H13 0.965 -0.742 1.138 1.4 -0.4 0.6
H14 -0.500 -1.630 0.755 0.1 -0.1 -0.1
H15 1.192 -1.646 -1.300 301.6 -533.0 195.6
H16 0.313 0.455 -3.185 2.0 -2.2 -2.0

CSCNC(=O)CCCO:

atom x y z Fx Fy Fz
C1 0.027 -2.739 -0.775 -1.2 -4.1 -1.3
S2 -0.341 -3.280 0.904 -0.4 -0.1 0.6
C3 0.457 -1.945 1.820 -1.1 -1.9 2.6
N4 -0.174 -0.662 1.638 -4.8 1.0 1.0
C5 0.390 0.328 0.900 18.4 -2.7 -6.0
O6 1.522 0.242 0.441 -13.4 2.9 4.1
C7 -0.468 1.569 0.740 -3.4 1.3 -0.3
C8 -0.021 2.444 -0.422 4.6 -0.6 1.4
C9 -0.423 1.884 -1.776 -15.1 0.0 -4.5
O10 -0.025 0.535 -1.959 -746.5 105.3 -339.3
H11 -0.399 -1.760 -0.977 -0.7 1.8 -0.6
H12 1.102 -2.718 -0.940 1.3 0.6 -0.1
H13 -0.425 -3.468 -1.443 1.0 1.7 1.4
H14 1.493 -1.841 1.511 1.3 0.5 -0.7
H15 0.420 -2.242 2.866 0.3 0.1 -1.4
H16 -1.150 -0.584 1.865 0.3 -0.9 -0.1
H17 -1.514 1.276 0.624 0.3 0.5 0.6
H18 -0.394 2.124 1.677 0.3 0.1 0.0
H19 -0.457 3.439 -0.321 0.4 -2.9 -1.2
H20 1.063 2.558 -0.375 -1.8 -0.1 0.2
H21 -1.510 1.888 -1.874 3.0 2.3 -0.1
H22 -0.016 2.517 -2.569 0.4 -1.8 -0.4
H23 0.741 0.443 -1.605 756.9 -103.0 343.6

COCC(=O)/N=C/Cc1ccccc1:

atom x y z Fx Fy Fz
C1 -0.386 0.247 -5.211 -211.6 -25.7 66.5
O2 0.475 -0.249 -4.202 -14.5 4.1 -8.9
C3 0.376 0.466 -3.012 0.2 1.3 3.9
C4 -0.864 0.148 -2.199 2.6 -0.3 -1.8
O5 -1.765 -0.559 -2.574 -2.3 -2.8 2.2
N6 -0.868 0.835 -0.959 0.7 1.9 1.1
C7 -1.202 0.145 0.058 -1.1 -0.5 -1.3
C8 -1.266 0.739 1.427 0.8 0.5 0.0
C9 -0.207 0.124 2.311 1.0 -0.8 1.5
C10 1.139 0.406 2.077 1.4 -1.1 0.8
C11 2.129 -0.170 2.864 -2.3 1.8 -0.9
C12 1.783 -1.039 3.894 3.1 -1.3 0.2
C13 0.445 -1.329 4.131 0.2 -1.3 2.2
C14 -0.544 -0.750 3.342 -2.8 0.9 -2.0
H15 -0.203 -0.351 -6.098 -8.2 -1.3 3.4
H16 -0.155 1.294 -5.429 -8.3 0.2 4.3
H17 -1.536 0.145 -4.893 242.2 22.8 -69.7
H18 0.392 1.551 -3.177 0.2 0.2 0.0
H19 1.246 0.222 -2.399 -1.0 -0.2 -0.9
H20 -1.426 -0.921 -0.037 0.0 0.0 0.5
H21 -1.129 1.816 1.344 -0.4 0.0 0.5
H22 -2.253 0.542 1.850 -0.1 0.2 -0.3
H23 1.407 1.081 1.274 0.2 0.8 -1.0
H24 3.167 0.061 2.674 0.6 -0.4 0.3
H25 2.553 -1.488 4.505 -1.4 0.7 -0.3
H26 0.170 -2.003 4.930 0.1 0.4 -0.7
H27 -1.586 -0.975 3.532 0.6 -0.2 0.4

CO/N=C\C=C/SC:

atom x y z Fx Fy Fz
C1 -0.026 3.829 1.153 -0.1 0.2 -2.8
O2 0.120 2.563 0.528 -1.0 0.4 0.9
N3 -0.356 1.592 1.406 0.7 0.0 -0.4
C4 -0.286 0.415 0.895 -0.6 1.0 -1.8
C5 0.176 0.071 -0.434 -1.5 -1.8 1.2
C6 0.333 -1.198 -0.853 -1.0 5.1 1.6
S7 0.134 -2.613 0.145 6.0 -14.0 -26.0
C8 -0.060 -3.859 -1.143 297.0 20.5 -197.2
H9 -1.074 4.037 1.360 -1.5 -0.1 0.5
H10 0.364 4.553 0.443 0.4 0.0 0.2
H11 0.545 3.867 2.078 1.4 -0.4 1.9
H12 -0.641 -0.367 1.555 0.4 -0.2 0.8
H13 0.397 0.877 -1.115 0.8 0.3 0.4
H14 0.658 -1.394 -1.868 0.5 -3.9 1.2
H15 -0.977 -3.702 -1.702 20.4 5.0 -22.4
H16 1.056 -3.846 -2.010 -344.1 -11.1 256.9
H17 -0.106 -4.821 -0.638 22.3 -1.3 -14.9

CC(=O)N/C=N\C(=O)COC(C)=O:

atom x y z Fx Fy Fz
C1 0.876 -2.722 1.572 144.5 177.7 -6.7
C2 0.171 -2.889 0.254 5.4 11.3 -3.8
O3 0.029 -3.947 -0.314 1.3 0.4 3.9
N4 -0.334 -1.700 -0.261 -2.2 -4.5 -2.8
C5 -1.002 -1.655 -1.461 1.0 -0.5 3.3
N6 -1.483 -0.605 -1.999 -1.8 1.4 -1.6
C7 -1.360 0.621 -1.352 1.5 0.7 -0.4
O8 -2.192 1.094 -0.619 -0.1 -0.6 -0.1
C9 -0.086 1.369 -1.726 0.7 -1.0 2.7
O10 0.142 2.455 -0.838 0.1 -1.4 -0.4
C11 0.395 2.093 0.427 0.9 -6.2 0.4
C12 0.475 3.275 1.336 -3.4 -1.1 1.6
O13 0.525 0.939 0.773 -0.1 5.8 -1.6
H14 1.620 -1.785 1.545 -161.0 -201.2 6.1
H15 0.138 -2.538 2.351 4.4 8.2 1.0
H16 1.419 -3.633 1.799 6.2 6.1 -0.5
H17 -0.142 -0.835 0.232 1.1 1.9 1.5
H18 -1.098 -2.616 -1.949 0.3 -0.4 -0.1
H19 -0.195 1.802 -2.716 -0.1 1.0 -1.1
H20 0.760 0.682 -1.723 -1.5 1.0 -0.4
H21 0.939 4.117 0.833 1.3 2.0 -1.2
H22 1.018 3.007 2.234 0.3 -0.3 0.6
H23 -0.544 3.556 1.602 1.5 -0.2 -0.7